Calculated tautomers (isolated molecules, 298.15 K, ±1.5 kJ/mol)

tautomer A: tautomer B | ΔH (A to B) (kJ/mol) | ΔG (A to B) (kJ/mol) | B at equilibrium (%)
- O=C1CC(O)CN1Br: OC1=CC(O)CN1Br | 85 | 85 | <1